# Conformers, computed (isolated molecules, atoms numbered as in the SMILES, hydrogens last, machine-learned potential, ±0.004 eV)

## C[S@](=O)[C@](O)(C#N)CCc1ccccc1

| conformer | shape | ΔE (eV) |
| --- | --- | --- |
| 1 | C1-S2-C4-O5 72°; S2-C4-O5-H19 33°; S2-C4-C8-C9 -175°; C4-C8-C9-C10 177°; C8-C9-C10-C11 -86°; hydrogen bond O5-H···O3 1.92 Å | 0.000 |
| 2 | C1-S2-C4-O5 71°; S2-C4-O5-H19 33°; S2-C4-C8-C9 -164°; C4-C8-C9-C10 -62°; C8-C9-C10-C11 105°; hydrogen bond O5-H···O3 1.92 Å | 0.023 |
| 3 | C1-S2-C4-O5 78°; S2-C4-O5-H19 27°; S2-C4-C8-C9 -58°; C4-C8-C9-C10 -174°; C8-C9-C10-C11 85°; hydrogen bond O5-H···O3 1.86 Å | 0.055 |
| 4 | C1-S2-C4-O5 154°; S2-C4-O5-H19 -42°; S2-C4-C8-C9 -174°; C4-C8-C9-C10 179°; C8-C9-C10-C11 93°; hydrogen bond O5-H···O3 2.07 Å | 0.067 |
| 5 | C1-S2-C4-O5 70°; S2-C4-O5-H19 45°; S2-C4-C8-C9 -58°; C4-C8-C9-C10 -68°; C8-C9-C10-C11 116°; hydrogen bond O5-H···O3 2.12 Å | 0.077 |

## C[S@](=O)[C@@](O)(C#N)CCc1ccccc1

| conformer | shape | ΔE (eV) |
| --- | --- | --- |
| 1 | C1-S2-C4-O5 73°; S2-C4-O5-H19 35°; S2-C4-C8-C9 -174°; C4-C8-C9-C10 -177°; C8-C9-C10-C11 -90°; hydrogen bond O5-H···O3 1.97 Å | 0.000 |
| 2 | C1-S2-C4-O5 -65°; S2-C4-O5-H19 -162°; S2-C4-C8-C9 -170°; C4-C8-C9-C10 -58°; C8-C9-C10-C11 104° | 0.018 |
| 3 | C1-S2-C4-O5 -70°; S2-C4-O5-H19 -80°; S2-C4-C8-C9 54°; C4-C8-C9-C10 62°; C8-C9-C10-C11 -112° | 0.055 |
| 4 | C1-S2-C4-O5 166°; S2-C4-O5-H19 -47°; S2-C4-C8-C9 169°; C4-C8-C9-C10 178°; C8-C9-C10-C11 -93°; hydrogen bond O5-H···O3 2.17 Å | 0.071 |

## CC(=O)OBCS

| conformer | shape | ΔE (eV) |
| --- | --- | --- |
| 1 | C1-C2-O4-B5 160°; C2-O4-B5-C6 -9°; O4-B5-C6-S7 97°; B5-C6-S7-H14 -78° | 0.000 |
| 2 | C1-C2-O4-B5 -162°; C2-O4-B5-C6 180°; O4-B5-C6-S7 -92°; B5-C6-S7-H14 65° | 0.039 |
| 3 | C1-C2-O4-B5 -161°; C2-O4-B5-C6 178°; O4-B5-C6-S7 -96°; B5-C6-S7-H14 -66° | 0.044 |
| 4 | C1-C2-O4-B5 168°; C2-O4-B5-C6 -13°; O4-B5-C6-S7 95°; B5-C6-S7-H14 84° | 0.051 |
| 5 | C1-C2-O4-B5 174°; C2-O4-B5-C6 179°; O4-B5-C6-S7 179°; B5-C6-S7-H14 -179° | 0.140 |